## Vibrations of Cc1cccc(/C=C/CC(C)C)c1, C13H18, computed (gas phase, harmonic)

Frequencies (harmonic, cm-1): 3, 30, 48, 58, 74, 133, 203, 220, 231, 257, 268, 298, 322, 383, 413, 427, 441, 497, 528, 565, 627, 702, 754, 778, 817, 862, 892, 898, 920, 932, 958, 962, 979, 987, 993, 1013, 1027, 1062, 1065, 1114, 1144, 1160, 1184, 1188, 1202, 1246, 1274, 1299, 1308, 1333, 1350, 1357, 1372, 1386, 1406, 1417, 1421, 1466, 1481, 1494, 1495, 1500, 1506, 1510, 1516, 1526, 1630, 1656, 1706, 3009, 3012, 3025, 3028, 3038, 3059, 3097, 3102, 3104, 3111, 3118, 3126, 3132, 3141, 3171, 3175, 3178, 3198
Zero-point energy: 718.3 kJ/mol
Entropy at 298.15 K (vibrations below 60 cm^-1 counted as 60): 498.5 J/(mol K)
Rotational constants (GHz): 1.872, 0.297, 0.276